Electron affinities of radicals, calculated (gas phase, 298.15 K, from a machine-learned potential, ±0.02 eV)

radical: anion; electron affinity (eV)
CN(C)C[N]CC1CC1: CN(C)C[N-]CC1CC1; 1.045
CN(C)C[N]CC=O: CN(C)C[N-]CC=O; 1.555
CN(C)CN[CH]C=O: CN(C)CN[CH-]C=O; 1.156